## Isomers, computed (gas phase, 298.15 K)

### C10H14O (±0.5 kcal/mol)

isomer,relative enthalpy (kcal/mol)
C=CC(C=C)O/C=C\C1CC1,66.2
C=C[C@H](CC)O/C=C\C#CC,62.0
CC#C[C@H](C=O)CC1CCC1,54.5
CC(=O)CC1=C[C@H](C2CC2)C1,46.4
C=CC/C=C/C=C/C=C/CO,44.2
C=CC/C=C/C(=O)CC1CC1,42.1
C#C[C@H]1C[C@@H]2CCOC[C@@H]2C1,38.8
CC(C)c1cocc1C1CC1,26.1
C=Cc1cocc1C(C)(C)C,17.8
CO[C@H](C)Cc1ccccc1,2.1
Cc1coc2c1CCCCC2,0.0
COc1ccc(C(C)C)cc1,0.0

### C12H13N7O2S (±0.3 kcal/mol)

isomer,relative enthalpy (kcal/mol)
C[C@H](c1nccs1)[C@@H](Cc1nnno1)OCc1cnncn1,0.5
C[C@H](c1nccs1)[C@H](Cc1nnno1)OCc1cnncn1,0.0

### C7H9BrO3 (±0.5 kcal/mol)

isomer,relative enthalpy (kcal/mol)
BrCOCOCc1ccco1,31.3
CC(=O)OCC(=O)/C=C/CBr,5.6
C=CCCC(=O)OC(=O)CBr,3.4
CC(=O)C/C(O)=C/C(=O)CBr,0.0

### C8H10O (±0.4 kcal/mol)

isomer,relative enthalpy (kcal/mol)
C#CC[C@H]1C=C1CCO,97.7
C#CCC=C=CCOC,93.0
C#CCO/C=C\C1CC1,86.5
C#C/C=C/O[C@H](C)C=C,71.5
C#C/C=C/[C@H](O)C(=C)C,64.7
C=C/C=C/[C@H](O)C#CC,64.3
C=C/C=C/C=C/[C@H]1CO1,59.9
C#C[C@H](C=O)CC(=C)C,58.2
C1=CC([C@H]2CO2)C=CC1,47.4
C=C/C=C(/C=O)C1CC1,46.3
Cc1cocc1C1CC1,32.7
Cc1cccc(CO)c1,0.0

### C12H11F3O3 (±0.3 kcal/mol)

isomer,relative enthalpy (kcal/mol)
O=C(O)C[C@H](O)/C=C\c1ccc(C(F)(F)F)cc1,2.2
O=C(O)C[C@H](O)/C=C/c1ccc(C(F)(F)F)cc1,0.0

### C10H21ClO2S2Si (±0.3 kcal/mol)

isomer,relative enthalpy (kcal/mol)
C[Si](C)(C)[C@H]1C[C@@](Cl)(S(C)(=O)=O)CCCS1,0.4
C[Si](C)(C)[C@H]1C[C@](Cl)(S(C)(=O)=O)CCCS1,0.0

### C10H15N2P (±0.2 kcal/mol)

isomer,relative enthalpy (kcal/mol)
CP(C)C/N=C\c1ccc(N)cc1,6.1
CP(C)C/N=C/c1ccc(N)cc1,0.0

### C3H4S2 (±0.2 kcal/mol)

isomer,relative enthalpy (kcal/mol)
SC1=C[C@H]1S,13.0
SC#CCS,0.0